## Calculated reaction enthalpies from bond strengths (isolated molecules, 298.15 K, bond dissociation enthalpies in kcal/mol, ±0.5 kcal/mol)

CC(C)(O)CC(=O)O + hydrogen ([H][H]) -> formic acid (O=CO) + tert-butanol (CC(C)(C)O); broken C-C in CC(C)(O)CC(=O)O 95.6, H-H in hydrogen ([H][H]) 104.1; formed C-H in formic acid (O=CO) 98.4, C-H in tert-butanol (CC(C)(C)O) 102.5; ΔH 199.7 - 200.9 = -1.2 kcal/mol

C=CC(=C)OC(F)(F)F + water (O) -> vinyl alcohol (C=CO) + C=COC(F)(F)F; broken C-C in C=CC(=C)OC(F)(F)F 116.8, O-H in water (O) 118.6; formed C-O in vinyl alcohol (C=CO) 109.7, C-H in C=COC(F)(F)F 112.2; ΔH 235.4 - 221.9 = 13.5 kcal/mol